**Effects of one substituent, computed (gas phase, 298.15 K, machine-learned potential, ±2 kJ/mol)**

Bond dissociation enthalpy:

substituent,molecule,product,bond dissociation enthalpy (kJ/mol)
acetoxy,COP(=O)(OC)Oc1ncccc1OC(C)=O,COP(=O)(OC)Oc1nc[c]cc1OC(C)=O + [H],478
cyclopropyl,COP(=O)(OC)Oc1ncccc1C1CC1,COP(=O)(OC)Oc1nc[c]cc1C1CC1 + [H],479
carbamoyl,COP(=O)(OC)Oc1ncccc1C(N)=O,COP(=O)(OC)Oc1nc[c]cc1C(N)=O + [H],480
chloro,COP(=O)(OC)Oc1ncccc1Cl,COP(=O)(OC)Oc1nc[c]cc1Cl + [H],480
H,2-dimethoxyphosphoryloxypyridine (COP(=O)(OC)Oc1ccccn1),COP(=O)(OC)Oc1cc[c]cn1 + [H],480
nitro,COP(=O)(OC)Oc1ncccc1[N+](=O)[O-],COP(=O)(OC)Oc1nc[c]cc1[N+](=O)[O-] + [H],482
methylsulfonyl,COP(=O)(OC)Oc1ncccc1S(C)(=O)=O,COP(=O)(OC)Oc1nc[c]cc1S(C)(=O)=O + [H],482

substituent,molecule,product,bond dissociation enthalpy (kJ/mol)
4-(trifluoromethyl)phenyl,N#CC(O)(CF)Cc1ccc(C(F)(F)F)cc1,N#CC(O)([CH]c1ccc(C(F)(F)F)cc1)CF + [H],383
formyl,N#CC(O)(CF)CC=O,N#CC(O)([CH]C=O)CF + [H],399
cyano,N#CCC(O)(C#N)CF,N#C[CH]C(O)(C#N)CF + [H],401
trimethylsilyl,C[Si](C)(C)CC(O)(C#N)CF,C[Si](C)(C)[CH]C(O)(C#N)CF + [H],412
bromo,N#CC(O)(CF)CBr,N#CC(O)([CH]Br)CF + [H],421
H,CC(O)(C#N)CF,[CH2]C(O)(C#N)CF + [H],437

Proton affinity:

substituent,molecule,product,proton affinity (kJ/mol)
trifluoromethyl,COc1cc(C(F)(F)F)ccn1,COc1cc(C(F)(F)F)cc[nH+]1,900
fluoro,COc1cc(F)ccn1,COc1cc(F)cc[nH+]1,919
bromo,COc1cc(Br)ccn1,COc1cc(Br)cc[nH+]1,922
carbamoyl,COc1cc(C(N)=O)ccn1,COc1cc(C(N)=O)cc[nH+]1,926
ethynyl,C#Cc1ccnc(OC)c1,C#Cc1cc[nH+]c(OC)c1,933
methylthio,COc1cc(SC)ccn1,COc1cc(SC)cc[nH+]1,945
hydroxy,COc1cc(O)ccn1,COc1cc(O)cc[nH+]1,948
acetoxy,COc1cc(OC(C)=O)ccn1,COc1cc(OC(C)=O)cc[nH+]1,949
hydroxymethyl,COc1cc(CO)ccn1,COc1cc(CO)cc[nH+]1,955
aminomethyl,COc1cc(CN)ccn1,COc1cc(CN)cc[nH+]1,962
amino,COc1cc(N)ccn1,COc1cc(N)cc[nH+]1,980
dimethylamino,COc1cc(N(C)C)ccn1,COc1cc(N(C)C)cc[nH+]1,1000